# Isomers (calculated, gas phase, 298.15 K)

## C6H10N2O (±0.19 kcal/mol)

isomer,enthalpy above the lowest of these (kcal/mol)
N#CC[C@H]1N[C@@H]1CCO,0.0
N#CC[C@H]1N[C@H]1CCO,0.5

## C6H10N2O2 (±0.5 kcal/mol)

isomer,enthalpy above the lowest of these (kcal/mol)
NC(=O)N1CCCCC1=O,0.0
N#CCCC(=O)OCCN,33.4
CC(=O)C[C@](O)(C#N)CN,39.5
CN(C)/C=C/C=N/C(=O)O,42.1
CCc1nnc(CCO)o1,45.1
C=CC/C(=N/O)NC(C)=O,66.3
CN(C)c1cc(CO)no1,76.4
NC[C@H]1C[C@H]1/C=C/[N+](=O)[O-],127.0

## C4H8BN3O3 (±0.5 kcal/mol)

isomer,enthalpy above the lowest of these (kcal/mol)
N#C[C@](N)(CB(O)O)C(N)=O,0.0
N#C[C@](N)(CC(N)=O)B(O)O,1.3
N#CCNC(=O)[C@H](N)B(O)O,2.9
CCn1c(O)nnc1B(O)O,10.8
OB(O)[C@H](O)Cc1cn[nH]n1,28.5